Bonds broken and formed, calculated (isolated molecules, 298.15 K, bond dissociation enthalpies in kJ/mol, from a machine-learned potential, ±2 kJ/mol):

FC(F)(F)N1CCOC1 + chlorine, ClCl → FC(F)(F)N1COCC1Cl + hydrogen chloride, Cl; broken C-H in FC(F)(F)N1CCOC1 402.4, Cl-Cl in chlorine, ClCl 242.0; formed C-Cl in FC(F)(F)N1COCC1Cl 336.4, H-Cl in hydrogen chloride, Cl 431.1; ΔH 644.4 - 767.5 = -123.1 kJ/mol